Enthalpies of isomers of C10H20N2 (calculated, gas phase, 298.15 K, ±0.2 kcal/mol)

isomer	enthalpy above the lowest of these (kcal/mol)
C1CN[C@H]2CCCNCC[C@H]2C1	0.0
C1CN[C@H]2CCCNCC[C@@H]2C1	0.2